Electron affinities of radicals (computed, gas phase, 298.15 K, from a machine-learned potential, ±0.5 kcal/mol):

| radical | anion | electron affinity (kcal/mol) |
| --- | --- | --- |
| CSc1ccc([NH])s1 | CSc1ccc([NH-])s1 | 40.1 |
| CS(=O)(=O)c1ccc(C[NH])s1 | CS(=O)(=O)c1ccc(C[NH-])s1 | 40.2 |
| [CH2]S(=O)(=O)c1ccc(O)s1 | [CH2-]S(=O)(=O)c1ccc(O)s1 | 55.5 |
| [CH2]S(=O)(=O)c1ccc(Cc2ccccc2)s1 | [CH2-]S(=O)(=O)c1ccc(Cc2ccccc2)s1 | 56.3 |
| [CH2]S(=O)(=O)c1ccc(CN)s1 | [CH2-]S(=O)(=O)c1ccc(CN)s1 | 56.8 |
| CS(=O)(=O)c1ccc([O])s1 | CS(=O)(=O)c1ccc([O-])s1 | 69.4 |
| Cc1ccc(C([O])=O)s1 | Cc1ccc(C(=O)[O-])s1 | 85.0 |